Enthalpies of isomers (calculated, gas phase, 298.15 K):

**C12H15N3O6 (±0.3 kcal/mol)**

isomer                                                   relative enthalpy (kcal/mol)
COC(=O)c1nncnc1C(=O)[C@@H](OC)[C@@H]1[C@H](O)[C@@H]1OC   2.8
COC(=O)c1nncnc1C(=O)[C@@H](OC)[C@@H]1[C@@H](O)[C@H]1OC   2.7
COC(=O)c1nncnc1C(=O)[C@@H](OC)[C@@H]1[C@@H](O)[C@@H]1OC  1.6
COC(=O)c1nncnc1C(=O)[C@@H](OC)[C@@H]1[C@H](O)[C@H]1OC    0.0

**C14H24S (±0.2 kcal/mol)**

isomer                               relative enthalpy (kcal/mol)
C1CC[C@@H]2CCC[C@H]3SCCC[C@]23CC1    5.8
C1CC[C@@H]2CCC[C@H]3SCCC[C@@]23CC1   2.3
C1CC[C@@H]2CCC[C@@H]3SCCC[C@]23CC1   0.4
C1CC[C@@H]2CCC[C@@H]3SCCC[C@@]23CC1  0.0

**C7H7F2NO (±0.2 kcal/mol)**

isomer                relative enthalpy (kcal/mol)
C=C(CO/C=C\C#N)C(F)F  0.8
C=C(CO/C=C/C#N)C(F)F  0.0

**C13H16O3 (±0.3 kcal/mol)**

isomer                             relative enthalpy (kcal/mol)
CC[C@@H](O)/C=C/C(=O)c1ccc(OC)cc1  0.9
CC[C@@H](O)/C=C\C(=O)c1ccc(OC)cc1  0.0

**C11H10F2N6O2 (±0.9 kcal/mol)**

isomer                                      relative enthalpy (kcal/mol)
C#Cc1cc(N(C(F)F)[C@@H](CO)c2nn[nH]n2)cnc1O  21.5
CCn1nc2c(F)c(N)c(COc3nnco3)c(F)c2n1         0.0

**C17H21FN2O4 (±0.3 kcal/mol)**

isomer                                              relative enthalpy (kcal/mol)
COc1cc2[nH]c(CC[C@@H]3CCC[C@@H](F)O3)c(C=O)c2cc1NO  0.0
COc1cc2[nH]c(CC[C@@H]3CCC[C@H](F)O3)c(C=O)c2cc1NO   0.0

**C9H14O (±0.2 kcal/mol)**

isomer                      relative enthalpy (kcal/mol)
CC(=O)[C@@]12CCCC[C@H]1C2   30.0
CC(=O)[C@@]12CCCC[C@@H]1C2  0.0

**C5H9NOS (±0.18 kcal/mol)**

isomer         relative enthalpy (kcal/mol)
OCC/C=C\C=N/S  3.4
OCC/C=C\C=N\S  2.0
OCC/C=C/C=N\S  1.0
OCC/C=C/C=N/S  0.0